Computed conformers (gas phase, atoms numbered as in the SMILES, hydrogens last, from a machine-learned potential, ±0.4 kJ/mol):

CP(C)/C=C\N=[N+]=[N-]

conformer: shape | energy above the lowest (kJ/mol)
1: C1-P2-C4-C5 67°; C4-C5-N6-N7 179° | 0.00
2: C1-P2-C4-C5 51°; C4-C5-N6-N7 -180° | 7.16

16
CP(C)/C=C\N=[N+]=[N-] conformer 1, 0.00 kJ/mol
C -0.203 -1.199 1.240
P -1.104 0.198 0.453
C -0.988 1.430 1.812
C 0.197 0.875 -0.618
C 0.722 0.248 -1.675
N 0.317 -1.067 -2.004
N 0.844 -1.551 -3.011
N 1.256 -2.105 -3.910
H -0.022 -1.971 0.495
H 0.748 -0.879 1.667
H -0.829 -1.619 2.026
H 0.031 1.538 2.185
H -1.633 1.116 2.631
H -1.345 2.396 1.458
H 0.541 1.885 -0.433
H 1.469 0.704 -2.314

16
CP(C)/C=C\N=[N+]=[N-] conformer 2, 7.16 kJ/mol
C -0.836 -1.780 0.280
P -0.470 -0.473 1.521
C -1.552 0.870 0.884
C 1.180 0.097 0.972
C 1.594 0.486 -0.239
N 0.738 0.513 -1.363
N 1.267 0.893 -2.416
N 1.628 1.221 -3.437
H -0.753 -1.421 -0.744
H -1.850 -2.138 0.457
H -0.154 -2.616 0.428
H -2.587 0.589 1.079
H -1.420 1.045 -0.182
H -1.344 1.789 1.431
H 1.942 0.126 1.741
H 2.617 0.801 -0.413

CS(=O)(=O)/C=C\N=[N+]=[N-]

1: C1-S2-C5-C6 64°; C5-C6-N7-N8 176° | 0.00
2: C1-S2-C5-C6 -180°; C5-C6-N7-N8 180° | 11.36

14
CS(=O)(=O)/C=C\N=[N+]=[N-] conformer 1, 0.00 kJ/mol
C 0.447 -1.219 -1.402
S 1.449 -0.056 -0.533
O 1.945 -0.697 0.646
O 2.354 0.541 -1.469
C 0.331 1.222 -0.071
C -0.706 1.068 0.758
N -1.053 -0.177 1.293
N -1.998 -0.157 2.101
N -2.835 -0.285 2.848
H 0.020 -0.735 -2.276
H 1.122 -2.019 -1.700
H -0.319 -1.594 -0.730
H 0.564 2.189 -0.489
H -1.323 1.919 1.025

14
CS(=O)(=O)/C=C\N=[N+]=[N-] conformer 2, 11.36 kJ/mol
C 1.766 -1.739 -0.355
S 0.176 -1.118 0.096
O -0.784 -1.649 -0.824
O 0.005 -1.320 1.503
C 0.376 0.604 -0.215
C -0.598 1.495 -0.009
N -1.851 1.108 0.470
N -2.669 2.028 0.625
N -3.510 2.758 0.815
H 2.523 -1.295 0.285
H 1.712 -2.812 -0.188
H 1.950 -1.531 -1.406
H 1.337 0.925 -0.584
H -0.432 2.545 -0.213

C[S@@](=O)/C=C/N=[N+]=[N-]

1: C1-S2-C4-C5 -118°; C4-C5-N6-N7 180° | 0.00
2: C1-S2-C4-C5 127°; C4-C5-N6-N7 -179° | 7.02

13
C[S@@](=O)/C=C/N=[N+]=[N-] conformer 1, 0.00 kJ/mol
C -1.869 -0.671 -1.398
S -1.624 -0.354 0.354
O -1.094 -1.604 0.945
C -0.252 0.747 0.166
C 0.910 0.389 0.711
N 2.023 1.244 0.655
N 3.048 0.804 1.199
N 4.047 0.530 1.653
H -2.708 -1.358 -1.479
H -2.100 0.265 -1.904
H -0.961 -1.121 -1.794
H -0.422 1.701 -0.315
H 1.003 -0.572 1.205

13
C[S@@](=O)/C=C/N=[N+]=[N-] conformer 2, 7.02 kJ/mol
C 0.851 0.021 2.260
S -0.734 0.098 1.418
O -1.421 1.296 1.949
C -0.083 0.507 -0.169
C -0.437 -0.246 -1.212
N 0.017 0.053 -2.506
N -0.391 -0.713 -3.394
N -0.685 -1.332 -4.294
H 1.452 -0.778 1.832
H 0.639 -0.179 3.308
H 1.344 0.986 2.157
H 0.527 1.397 -0.262
H -1.081 -1.110 -1.087

C[S@@](=O)/C=C\N=[N+]=[N-]

1: C1-S2-C4-C5 81°; C4-C5-N6-N7 178° | 0.00
2: C1-S2-C4-C5 -72°; C4-C5-N6-N7 -175° | 11.97

13
C[S@@](=O)/C=C\N=[N+]=[N-] conformer 1, 0.00 kJ/mol
C 0.994 1.691 -0.191
S 1.397 0.078 -0.881
O 2.853 -0.117 -0.707
C 0.624 -0.879 0.406
C -0.683 -1.135 0.462
N -1.561 -0.560 -0.478
N -2.750 -0.893 -0.368
N -3.860 -1.110 -0.375
H -0.089 1.801 -0.175
H 1.418 1.758 0.808
H 1.444 2.432 -0.847
H 1.322 -1.302 1.115
H -1.110 -1.766 1.232

13
C[S@@](=O)/C=C\N=[N+]=[N-] conformer 2, 11.97 kJ/mol
C 1.602 1.211 0.184
S 1.439 -0.045 -1.096
O 1.783 -1.339 -0.470
C -0.336 0.070 -1.282
C -1.239 -0.372 -0.400
N -0.874 -0.846 0.867
N -1.802 -1.314 1.544
N -2.544 -1.768 2.267
H 1.021 0.905 1.050
H 2.660 1.260 0.430
H 1.259 2.167 -0.209
H -0.673 0.434 -2.241
H -2.296 -0.363 -0.643

[N-]=[N+]=N/C=C/C(N)=O

1: N2-N3-C4-C5 -180°; C4-C5-C6-N7 -180°; C5-C6-N7-H11 -178° | 0.00
2: N2-N3-C4-C5 177°; C4-C5-C6-N7 -24°; C5-C6-N7-H11 -173° | 11.03

12
[N-]=[N+]=N/C=C/C(N)=O conformer 1, 0.00 kJ/mol
N -1.787 2.179 3.247
N -1.383 1.338 2.609
N -0.983 0.316 2.028
C -0.425 0.533 0.762
C 0.040 -0.486 0.034
C 0.621 -0.197 -1.297
N 1.066 -1.292 -1.970
O 0.694 0.926 -1.763
H -0.372 1.543 0.375
H -0.008 -1.499 0.409
H 1.496 -1.155 -2.866
H 1.040 -2.208 -1.568

12
[N-]=[N+]=N/C=C/C(N)=O conformer 2, 11.03 kJ/mol
N 0.660 -3.979 -0.187
N 0.053 -3.025 -0.173
N -0.738 -2.070 -0.163
C -0.140 -0.799 -0.110
C -0.892 0.304 -0.161
C -0.331 1.674 -0.165
N 0.918 1.828 0.384
O -0.934 2.599 -0.672
H 0.942 -0.759 -0.053
H -1.962 0.235 -0.287
H 1.223 2.783 0.468
H 1.202 1.207 1.119

[N-]=[N+]=N/C=C\C(N)=O

1: N2-N3-C4-C5 -180°; C4-C5-C6-N7 1°; C5-C6-N7-H11 -180°; hydrogen bond N7-H···N3 2.08 Å | 0.00
2: N2-N3-C4-C5 21°; C4-C5-C6-N7 -167°; C5-C6-N7-H11 16° | 8.87
3: N2-N3-C4-C5 -179°; C4-C5-C6-N7 176°; C5-C6-N7-H11 -173° | 15.72

12
[N-]=[N+]=N/C=C\C(N)=O conformer 1, 0.00 kJ/mol
N -1.372 3.222 -1.345
N -0.954 2.268 -0.908
N -0.480 1.292 -0.307
C -0.356 0.117 -1.078
C 0.134 -1.029 -0.591
C 0.636 -1.342 0.772
N 0.607 -0.358 1.703
O 1.054 -2.462 1.016
H -0.681 0.180 -2.108
H 0.188 -1.871 -1.264
H 0.955 -0.581 2.617
H 0.270 0.563 1.493

12
[N-]=[N+]=N/C=C\C(N)=O conformer 2, 8.87 kJ/mol
N 2.885 -0.347 -0.826
N 2.285 -0.439 0.122
N 1.816 -0.573 1.269
C 0.524 -0.124 1.534
C -0.524 0.127 0.729
C -0.610 -0.171 -0.713
N -1.654 0.429 -1.354
O 0.144 -0.939 -1.288
H 0.401 0.020 2.597
H -1.410 0.514 1.212
H -2.147 1.191 -0.932
H -1.711 0.311 -2.349

12
[N-]=[N+]=N/C=C\C(N)=O conformer 3, 15.72 kJ/mol
N 3.012 -0.895 -2.736
N 2.273 -0.630 -1.921
N 1.602 -0.281 -0.938
C 0.228 -0.509 -1.054
C -0.663 -0.186 -0.107
C -0.339 0.452 1.190
N -1.441 0.748 1.946
O 0.789 0.677 1.580
H -0.114 -0.972 -1.972
H -1.697 -0.415 -0.322
H -1.289 1.285 2.781
H -2.362 0.727 1.552